Computed geometry (isolated molecules, Å, at the energy minimum):

22
C6H13NS2
C -1.210 -0.781 -0.869
H 1.819 -2.189 1.542
H 1.845 0.730 -0.392
H -0.052 0.635 2.932
H 1.115 1.833 2.342
N -2.580 0.300 -2.572
S -0.677 1.655 0.854
H 2.895 -0.616 0.085
H -0.594 0.912 -2.015
H -2.584 0.833 -3.432
H -1.838 -1.667 -0.977
C -1.212 0.017 -2.155
H 0.489 -1.633 2.703
H -3.034 0.871 -1.870
C 2.351 0.253 0.450
H 3.071 0.974 0.840
C 0.511 0.966 2.063
H -0.205 -1.090 -0.588
S -1.950 0.105 0.539
C 1.362 -0.131 1.509
H -0.737 -0.589 -2.929
C 1.215 -1.386 1.941
SMILES: C=C(C)CSSCCN